Computed effects of one substituent (isolated molecules, 298.15 K, machine-learned potential, ±0.5 kcal/mol)

Bond dissociation enthalpy

substituent,molecule,product,bond dissociation enthalpy (kcal/mol)
acetoxy,CC(=O)Oc1cc(S(C)(=O)=O)ccn1,CC(=O)Oc1[c]c(S(C)(=O)=O)ccn1 + [H],114.8
vinyl,C=Cc1cc(S(C)(=O)=O)ccn1,C=Cc1[c]c(S(C)(=O)=O)ccn1 + [H],114.2
acetamido,CC(=O)Nc1cc(S(C)(=O)=O)ccn1,CC(=O)Nc1[c]c(S(C)(=O)=O)ccn1 + [H],114.2
cyclopropyl,CS(=O)(=O)c1ccnc(C2CC2)c1,CS(=O)(=O)c1[c]c(C2CC2)ncc1 + [H],114.5
H,CS(=O)(=O)c1ccncc1,CS(=O)(=O)c1[c]cncc1 + [H],114.8
cyano,CS(=O)(=O)c1ccnc(C#N)c1,CS(=O)(=O)c1[c]c(C#N)ncc1 + [H],115.9
formyl,CS(=O)(=O)c1ccnc(C=O)c1,CS(=O)(=O)c1[c]c(C=O)ncc1 + [H],116.2
ethyl,CCc1cc(S(C)(=O)=O)ccn1,CCc1[c]c(S(C)(=O)=O)ccn1 + [H],114.2
hydroxy,CS(=O)(=O)c1ccnc(O)c1,CS(=O)(=O)c1[c]c(O)ncc1 + [H],116.3
trifluoromethyl,CS(=O)(=O)c1ccnc(C(F)(F)F)c1,CS(=O)(=O)c1[c]c(C(F)(F)F)ncc1 + [H],115.8
acetyl,CC(=O)c1cc(S(C)(=O)=O)ccn1,CC(=O)c1[c]c(S(C)(=O)=O)ccn1 + [H],116.0
fluoro,CS(=O)(=O)c1ccnc(F)c1,CS(=O)(=O)c1[c]c(F)ncc1 + [H],116.5
hydroxymethyl,CS(=O)(=O)c1ccnc(CO)c1,CS(=O)(=O)c1[c]c(CO)ncc1 + [H],114.8
tert-butyl,CC(C)(C)c1cc(S(C)(=O)=O)ccn1,CC(C)(C)c1[c]c(S(C)(=O)=O)ccn1 + [H],113.2
chloro,CS(=O)(=O)c1ccnc(Cl)c1,CS(=O)(=O)c1[c]c(Cl)ncc1 + [H],115.9
methoxy,COc1cc(S(C)(=O)=O)ccn1,COc1[c]c(S(C)(=O)=O)ccn1 + [H],116.2
ethynyl,C#Cc1cc(S(C)(=O)=O)ccn1,C#Cc1[c]c(S(C)(=O)=O)ccn1 + [H],115.3
carboxy,CS(=O)(=O)c1ccnc(C(=O)O)c1,CS(=O)(=O)c1[c]c(C(=O)O)ncc1 + [H],116.8
dimethylamino,CN(C)c1cc(S(C)(=O)=O)ccn1,CN(C)c1[c]c(S(C)(=O)=O)ccn1 + [H],112.9
isopropyl,CC(C)c1cc(S(C)(=O)=O)ccn1,CC(C)c1[c]c(S(C)(=O)=O)ccn1 + [H],114.3

Deprotonation enthalpy

substituent,molecule,product,deprotonation enthalpy (kcal/mol)
propargyl,C#CCC1COC1=O,C#CC[C-]1COC1=O,365.8
2-furyl,O=C1OCC1c1ccco1,O=C1OC[C-]1c1ccco1,351.5
carboxymethyl,O=C(O)CC1COC1=O,O=C(O)C[C-]1COC1=O,352.1
4-nitrophenyl,O=C1OCC1c1ccc([N+](=O)[O-])cc1,O=C1OC[C-]1c1ccc([N+](=O)[O-])cc1,330.4
hydroxymethyl,O=C1OCC1CO,O=C1OC[C-]1CO,361.0
silyl,O=C1OCC1[SiH3],O=C1OC[C-]1[SiH3],353.3
4-chlorophenyl,O=C1OCC1c1ccc(Cl)cc1,O=C1OC[C-]1c1ccc(Cl)cc1,344.4
methylsulfonyl,CS(=O)(=O)C1COC1=O,CS(=O)(=O)[C-]1COC1=O,339.8
dihydroxyboryl,O=C1OCC1B(O)O,O=C1OC[C-]1B(O)O,348.0
fluoro,O=C1OCC1F,O=C1OC[C-]1F,367.6
nitro,O=C1OCC1[N+](=O)[O-],O=C1OC[C-]1[N+](=O)[O-],329.9
trifluoromethoxy,O=C1OCC1OC(F)(F)F,O=C1OC[C-]1OC(F)(F)F,355.3
phenoxy,O=C1OCC1Oc1ccccc1,O=C1OC[C-]1Oc1ccccc1,362.3
cyclobutyl,O=C1OCC1C1CCC1,O=C1OC[C-]1C1CCC1,367.7
tert-butyl,CC(C)(C)C1COC1=O,CC(C)(C)[C-]1COC1=O,369.2
methoxycarbonyl,COC(=O)C1COC1=O,COC(=O)[C-]1COC1=O,342.2
cyano,N#CC1COC1=O,N#C[C-]1COC1=O,336.1
2-oxopropyl,CC(=O)CC1COC1=O,CC(=O)C[C-]1COC1=O,360.7
mercapto,O=C1OCC1S,O=C1OC[C-]1S,354.5
dimethylphosphino,CP(C)C1COC1=O,CP(C)[C-]1COC1=O,356.8

Proton affinity

substituent,molecule,product,proton affinity (kcal/mol)
methyl,CN1CCC(C(C)(C)C)CC1=O,CN1CCC(C(C)(C)C)CC1=[OH+],224.4
acetamido,CC(=O)NN1CCC(C(C)(C)C)CC1=O,CC(=O)NN1CCC(C(C)(C)C)CC1=[OH+],220.9
ethynyl,C#CN1CCC(C(C)(C)C)CC1=O,C#CN1CCC(C(C)(C)C)CC1=[OH+],217.4
methoxy,CON1CCC(C(C)(C)C)CC1=O,CON1CCC(C(C)(C)C)CC1=[OH+],223.4
aminomethyl,CC(C)(C)C1CCN(CN)C(=O)C1,CC(C)(C)C1CCN(CN)C(=[OH+])C1,225.9
isopropyl,CC(C)N1CCC(C(C)(C)C)CC1=O,CC(C)N1CCC(C(C)(C)C)CC1=[OH+],226.9
hydroxymethyl,CC(C)(C)C1CCN(CO)C(=O)C1,CC(C)(C)C1CCN(CO)C(=[OH+])C1,219.3
trifluoromethyl,CC(C)(C)C1CCN(C(F)(F)F)C(=O)C1,CC(C)(C)C1CCN(C(F)(F)F)C(=[OH+])C1,209.3
chloro,CC(C)(C)C1CCN(Cl)C(=O)C1,CC(C)(C)C1CCN(Cl)C(=[OH+])C1,214.8
mercapto,CC(C)(C)C1CCN(S)C(=O)C1,CC(C)(C)C1CCN(S)C(=[OH+])C1,220.2
nitro,CC(C)(C)C1CCN([N+](=O)[O-])C(=O)C1,CC(C)(C)C1CCN([N+](=O)[O-])C(=[OH+])C1,209.3
bromo,CC(C)(C)C1CCN(Br)C(=O)C1,CC(C)(C)C1CCN(Br)C(=[OH+])C1,217.0
benzyl,CC(C)(C)C1CCN(Cc2ccccc2)C(=O)C1,CC(C)(C)C1CCN(Cc2ccccc2)C(=[OH+])C1,225.4
vinyl,C=CN1CCC(C(C)(C)C)CC1=O,C=CN1CCC(C(C)(C)C)CC1=[OH+],219.3
amino,CC(C)(C)C1CCN(N)C(=O)C1,CC(C)(C)C1CCN(N)C(=[OH+])C1,224.7
carbamoyl,CC(C)(C)C1CCN(C(N)=O)C(=O)C1,CC(C)(C)C1CCN(C(N)=O)C(=[OH+])C1,217.8
methylthio,CSN1CCC(C(C)(C)C)CC1=O,CSN1CCC(C(C)(C)C)CC1=[OH+],223.7
cyano,CC(C)(C)C1CCN(C#N)C(=O)C1,CC(C)(C)C1CCN(C#N)C(=[OH+])C1,202.8
H,CC(C)(C)C1CCNC(=O)C1,CC(C)(C)C1CCNC(=[OH+])C1,220.6
hydroxy,CC(C)(C)C1CCN(O)C(=O)C1,CC(C)(C)C1CCN(O)C(=[OH+])C1,216.3